Bond strengths, calculated (gas phase, 298.15 K, some bonds left out, ±0.5 kcal/mol)

**CS(=O)(=O)C=NCF**

{"bond": "C-S", "radicals_formed": "[CH3] + O=[S](=O)C=NCF", "bond_dissociation_enthalpy_kcal_per_mol": 74.0}
{"bond": "C-S", "radicals_formed": "C[S](=O)=O + [CH]=NCF", "bond_dissociation_enthalpy_kcal_per_mol": 67.9}
{"bond": "C-N", "radicals_formed": "CS(=O)(=O)C=[N] + [CH2]F", "bond_dissociation_enthalpy_kcal_per_mol": 80.6}
{"bond": "C-F", "radicals_formed": "[CH2]N=CS(C)(=O)=O + [F]", "bond_dissociation_enthalpy_kcal_per_mol": 103.5}
{"bond": "C-H", "radicals_formed": "[CH2]S(=O)(=O)C=NCF + [H]", "bond_dissociation_enthalpy_kcal_per_mol": 105.1}
{"bond": "C-H", "radicals_formed": "CS(=O)(=O)[C]=NCF + [H]", "bond_dissociation_enthalpy_kcal_per_mol": 100.4}
{"bond": "C-H", "radicals_formed": "CS(=O)(=O)C=N[CH]F + [H]", "bond_dissociation_enthalpy_kcal_per_mol": 84.8}

**CS(=O)(=O)CN=CCO**

{"bond": "C-S", "radicals_formed": "[CH3] + O=[S](=O)CN=CCO", "bond_dissociation_enthalpy_kcal_per_mol": 72.3}
{"bond": "C-S", "radicals_formed": "C[S](=O)=O + [CH2]N=CCO", "bond_dissociation_enthalpy_kcal_per_mol": 60.0}
{"bond": "C-N", "radicals_formed": "[CH2]S(C)(=O)=O + [N]=CCO", "bond_dissociation_enthalpy_kcal_per_mol": 80.3}
{"bond": "C-C", "radicals_formed": "[CH]=NCS(C)(=O)=O + [CH2]O", "bond_dissociation_enthalpy_kcal_per_mol": 91.2}
{"bond": "C-O", "radicals_formed": "[CH2]C=NCS(C)(=O)=O + [OH]", "bond_dissociation_enthalpy_kcal_per_mol": 84.0}
{"bond": "C-H", "radicals_formed": "[CH2]S(=O)(=O)CN=CCO + [H]", "bond_dissociation_enthalpy_kcal_per_mol": 104.8}
{"bond": "C-H", "radicals_formed": "CS(=O)(=O)[CH]N=CCO + [H]", "bond_dissociation_enthalpy_kcal_per_mol": 92.7}
{"bond": "C-H", "radicals_formed": "CS(=O)(=O)CN=[C]CO + [H]", "bond_dissociation_enthalpy_kcal_per_mol": 100.5}
{"bond": "C-H", "radicals_formed": "CS(=O)(=O)CN=C[CH]O + [H]", "bond_dissociation_enthalpy_kcal_per_mol": 78.1}
{"bond": "O-H", "radicals_formed": "CS(=O)(=O)CN=CC[O] + [H]", "bond_dissociation_enthalpy_kcal_per_mol": 108.4}

**CS(=O)(=O)CN=CN**

{"bond": "C-S", "radicals_formed": "[CH3] + NC=NC[S](=O)=O", "bond_dissociation_enthalpy_kcal_per_mol": 71.8}
{"bond": "C-S", "radicals_formed": "C[S](=O)=O + [CH2]N=CN", "bond_dissociation_enthalpy_kcal_per_mol": 62.5}
{"bond": "C-N", "radicals_formed": "[CH2]S(C)(=O)=O + [N]=CN", "bond_dissociation_enthalpy_kcal_per_mol": 85.2}
{"bond": "C-N", "radicals_formed": "[CH]=NCS(C)(=O)=O + [NH2]", "bond_dissociation_enthalpy_kcal_per_mol": 102.7}
{"bond": "C-H", "radicals_formed": "[CH2]S(=O)(=O)CN=CN + [H]", "bond_dissociation_enthalpy_kcal_per_mol": 104.6}
{"bond": "C-H", "radicals_formed": "CS(=O)(=O)[CH]N=CN + [H]", "bond_dissociation_enthalpy_kcal_per_mol": 90.4}
{"bond": "C-H", "radicals_formed": "CS(=O)(=O)CN=[C]N + [H]", "bond_dissociation_enthalpy_kcal_per_mol": 101.7}
{"bond": "N-H", "radicals_formed": "CS(=O)(=O)CN=C[NH] + [H]", "bond_dissociation_enthalpy_kcal_per_mol": 101.7}

**CS(=O)C=NCS(C)=O**

{"bond": "C-S", "radicals_formed": "[CH3] + CS(=O)CN=C[S]=O", "bond_dissociation_enthalpy_kcal_per_mol": 52.2}
{"bond": "C-S", "radicals_formed": "C[S]=O + [CH]=NCS(C)=O", "bond_dissociation_enthalpy_kcal_per_mol": 53.0}
{"bond": "C-S", "radicals_formed": "[CH2]N=CS(C)=O + C[S]=O", "bond_dissociation_enthalpy_kcal_per_mol": 42.7}
{"bond": "C-S", "radicals_formed": "CS(=O)C=NC[S]=O + [CH3]", "bond_dissociation_enthalpy_kcal_per_mol": 56.9}
{"bond": "C-H", "radicals_formed": "[CH2]S(=O)C=NCS(C)=O + [H]", "bond_dissociation_enthalpy_kcal_per_mol": 100.8}
{"bond": "C-H", "radicals_formed": "CS(=O)[C]=NCS(C)=O + [H]", "bond_dissociation_enthalpy_kcal_per_mol": 95.2}
{"bond": "C-H", "radicals_formed": "CS(=O)[CH]N=CS(C)=O + [H]", "bond_dissociation_enthalpy_kcal_per_mol": 90.6}
{"bond": "C-H", "radicals_formed": "[CH2]S(=O)CN=CS(C)=O + [H]", "bond_dissociation_enthalpy_kcal_per_mol": 102.3}

**CS(=O)CN=CO**

{"bond": "C-S", "radicals_formed": "[CH3] + O=[S]CN=CO", "bond_dissociation_enthalpy_kcal_per_mol": 59.1}
{"bond": "C-S", "radicals_formed": "C[S]=O + [CH2]N=CO", "bond_dissociation_enthalpy_kcal_per_mol": 48.3}
{"bond": "C-N", "radicals_formed": "[CH2]S(C)=O + [N]=CO", "bond_dissociation_enthalpy_kcal_per_mol": 86.9}
{"bond": "C-O", "radicals_formed": "[CH]=NCS(C)=O + [OH]", "bond_dissociation_enthalpy_kcal_per_mol": 113.2}
{"bond": "C-H", "radicals_formed": "[CH2]S(=O)CN=CO + [H]", "bond_dissociation_enthalpy_kcal_per_mol": 102.4}
{"bond": "C-H", "radicals_formed": "CS(=O)[CH]N=CO + [H]", "bond_dissociation_enthalpy_kcal_per_mol": 88.2}
{"bond": "C-H", "radicals_formed": "CS(=O)CN=[C]O + [H]", "bond_dissociation_enthalpy_kcal_per_mol": 106.1}
{"bond": "O-H", "radicals_formed": "CS(=O)CN=C[O] + [H]", "bond_dissociation_enthalpy_kcal_per_mol": 100.6}

**CSC=NCC(C)(C)C**

{"bond": "C-S", "radicals_formed": "[CH3] + CC(C)(C)CN=C[S]", "bond_dissociation_enthalpy_kcal_per_mol": 76.5}
{"bond": "C-S", "radicals_formed": "C[S] + [CH]=NCC(C)(C)C", "bond_dissociation_enthalpy_kcal_per_mol": 77.5}
{"bond": "C-N", "radicals_formed": "CSC=[N] + [CH2]C(C)(C)C", "bond_dissociation_enthalpy_kcal_per_mol": 77.9}
{"bond": "C-C", "radicals_formed": "[CH2]N=CSC + C[C](C)C", "bond_dissociation_enthalpy_kcal_per_mol": 75.5}
{"bond": "C-C", "radicals_formed": "CSC=NC[C](C)C + [CH3]", "bond_dissociation_enthalpy_kcal_per_mol": 88.4}
{"bond": "C-H", "radicals_formed": "[CH2]SC=NCC(C)(C)C + [H]", "bond_dissociation_enthalpy_kcal_per_mol": 95.2}
{"bond": "C-H", "radicals_formed": "CS[C]=NCC(C)(C)C + [H]", "bond_dissociation_enthalpy_kcal_per_mol": 95.6}
{"bond": "C-H", "radicals_formed": "CSC=N[CH]C(C)(C)C + [H]", "bond_dissociation_enthalpy_kcal_per_mol": 86.6}
{"bond": "C-H", "radicals_formed": "[CH2]C(C)(C)CN=CSC + [H]", "bond_dissociation_enthalpy_kcal_per_mol": 102.5}